## Reaction thermochemistry, computed (isolated molecules, 298.15 K, machine-learned potential, ±0.5 kcal/mol)

reaction: reaction enthalpy (kcal/mol)
- O=CC1OCOO1 + O (water) -> OC(O)C1OCOO1: -10.9
- O=[N+]([O-])C1OCOO1 + ClCl (chlorine) -> O=[N+]([O-])C1(Cl)OCOO1 + Cl (hydrogen chloride): -24.8
- OB(O)C1OCOO1 + ClCl (chlorine) -> OB(O)C1(Cl)OCOO1 + Cl (hydrogen chloride): -32.7
- OC1OCOO1 -> O=C1OCOO1 + [H][H] (hydrogen): 6.7
- SC1OCOO1 + ClCl (chlorine) -> SC1(Cl)OCOO1 + Cl (hydrogen chloride): -29.3
- [SiH3]C1OCOO1 + ClCl (chlorine) -> [SiH3]C1(Cl)OCOO1 + Cl (hydrogen chloride): -34.2
- BrC1COOO1 + ClCl (chlorine) -> ClC1OOOC1Br + Cl (hydrogen chloride): -26.9
- C1CC(C2COOO2)C1 + [H][H] (hydrogen) -> CCC(C)C1COOO1: -34.9